# Calculated geometry (isolated molecules, Å, at the energy minimum)

28
C11H16O
O -2.3543 3.5425 2.3594
H 3.7266 -1.4417 -1.4824
H -4.0556 4.3714 1.6832
H -0.1138 0.8871 -1.1931
C -3.5409 2.7174 0.3956
C 2.7597 -3.3067 -0.7657
C -0.6145 0.3308 -0.4066
C 4.0851 -3.1078 -0.0682
C -0.1102 -0.8567 -0.0185
H -4.2311 3.0538 -0.3818
H -0.6154 -1.4108 0.7669
H -4.0623 1.9883 1.0173
H -1.8273 2.6569 -1.0015
H -1.6302 3.0111 2.0164
H 1.5825 -0.8974 -1.3703
C -3.1626 3.9165 1.2596
H 2.6024 -4.3054 -1.1527
C 1.0733 -1.4580 -0.5939
H 1.0084 -3.2120 0.5396
H -2.3078 0.3519 0.9463
H 4.3490 -2.9566 -2.2724
H -2.6578 4.6708 0.6463
H 4.7479 -3.9554 0.0117
H 4.0955 -2.4301 0.7721
C -1.8079 0.9178 0.1654
C 1.5468 -2.6580 -0.2243
C -2.3306 2.0930 -0.2203
C 3.8452 -2.5127 -1.4280
SMILES: OCC/C=C/C=C/C=C/C1CC1

25
C9H16
H -1.2227 2.8371 -0.6262
H -1.0633 2.2218 1.7441
H -2.8705 1.3009 0.4752
C 0.0552 -0.3492 -0.3041
H -0.9094 1.6756 -1.9109
H 0.6203 1.7745 1.4995
H -1.2436 -1.7557 -1.2847
C -0.4011 1.3948 1.4869
H 0.4320 2.3019 -0.9475
H 1.4359 -0.1673 1.2639
H 0.3748 -1.6912 -1.9718
C -0.7871 0.8507 0.1139
H 3.7433 -2.9804 0.5574
H -0.7713 -0.4032 -2.2934
H -2.6296 0.1268 -0.8145
H 3.3886 -1.5390 1.6582
H -2.4260 -0.3628 0.8710
H -0.4960 0.6312 2.2592
C -2.2665 0.4492 0.1603
C -0.4133 -1.0906 -1.5283
H 1.7781 -2.4855 -0.7637
C -0.6089 1.9806 -0.9093
C 2.0215 -1.8510 0.0781
C 1.1486 -0.7287 0.3841
C 3.1110 -2.1405 0.8024
SMILES: C=C/C=C(\C)C(C)(C)C

47
C15H28N2OS
C -2.0962 0.7956 1.2753
C 2.0096 0.1999 -4.7537
H 1.6550 2.4588 -1.6574
C 1.7412 1.4825 -2.1465
H -1.5676 -2.6171 1.3690
H 3.8943 1.4266 -2.1295
C 3.1958 0.2289 -3.7967
H -3.0861 -0.8841 4.4631
C -0.8682 -1.6720 3.1432
C 1.6327 0.4272 -1.0420
H 0.3328 -1.4165 0.1358
H -1.0871 -2.5670 3.7281
H -4.7516 -0.6927 3.9382
H -3.1055 0.8125 0.8600
C -3.7120 -0.5934 3.6216
C -3.4523 0.8505 3.2269
H 1.6663 -0.5784 -1.4647
H -3.5059 1.4763 4.1193
O -2.1711 1.0707 2.6690
C -1.4457 -0.5417 0.8999
H 0.6199 -0.7084 -3.3950
C 0.6107 -1.6031 2.7813
H 3.2151 -0.6971 -3.2152
H 0.3490 1.4762 0.1113
H 3.1877 2.3451 -3.4547
C 0.0670 -0.4713 0.6242
H 1.2094 -1.5689 3.6922
N 0.6602 1.4186 -3.1296
H 2.5017 0.5241 -0.3766
C 0.8818 -0.3826 1.9109
C 3.0868 1.4324 -2.8644
C 0.7078 0.2253 -3.9711
H -0.2142 1.4220 -2.6186
N 0.3556 0.5751 -0.3540
H -4.2226 1.1855 2.5255
H 1.9439 -0.3121 1.6702
H 2.0457 -0.6869 -5.3880
H 0.6033 0.5273 2.4529
H -1.1005 -0.8044 3.7569
H -1.9045 -0.8149 -0.0544
H -1.5495 1.6194 0.8174
H 4.1355 0.2706 -4.3488
H 0.9081 -2.5055 2.2380
H -0.1444 0.2630 -4.6492
H 2.0438 1.0777 -5.4028
S -3.5256 -1.7996 2.2887
C -1.7497 -1.6741 1.8940
SMILES: C1CC[C@H](CN[C@H]2CCC[C@H]3SCCOC[C@H]32)NC1

47
C15H28N2OS
C 2.2423 1.6281 3.9335
C 2.0847 0.9269 -1.4595
C 1.4509 0.0727 2.2587
H -3.7581 -3.2965 0.0333
C 1.0760 2.9404 -0.3795
S 0.8516 3.3608 2.2260
H 0.9252 3.1953 4.5247
H 1.6734 -0.9672 2.0148
H -2.9779 -2.1350 -3.4706
C -2.9931 -1.3438 -2.7143
O 2.2168 0.3068 3.4208
H 3.0612 2.1938 3.4801
H -1.5654 -0.2198 -1.7744
H 1.0063 -2.5528 -0.8615
H 2.1056 0.3036 -2.3533
H -3.1540 -3.8371 -1.5240
H 0.1020 1.6610 -1.8178
C 1.0948 2.0698 -1.6282
H -0.8772 -2.9737 -2.3499
C 0.9541 2.4165 3.7616
H -4.8474 -2.0668 -1.8764
H 0.0756 1.7898 3.9136
C 1.7592 0.9551 1.0409
N -1.6098 -1.0435 -2.3648
C 1.7501 0.0855 -0.2311
H 1.3663 2.6772 -2.4924
H 2.5369 -0.6747 -0.0995
H -3.9509 -0.9759 -0.8253
C -0.9586 -2.1353 -1.6479
H 3.0944 1.3274 -1.3315
H 2.4580 1.5083 4.9953
C -3.8449 -1.8025 -1.5345
C 0.4543 -1.7034 -1.2893
C -1.7556 -2.6210 -0.4345
N 0.4397 -0.5512 -0.3920
C -3.1812 -2.9850 -0.8378
H -3.4255 -0.4612 -3.1857
H 0.1106 -0.8638 0.5121
H -1.2515 -3.4755 0.0241
H -1.7976 -1.8218 0.3130
H 0.3374 3.7384 -0.4746
H 2.7749 1.3468 1.1525
H 0.9554 -1.4137 -2.2113
H -0.2280 1.7329 0.8349
C 0.7881 2.1303 0.8871
H 0.3802 0.1312 2.4935
H 2.0507 3.4227 -0.2587
SMILES: C1CC[C@H](CN[C@H]2CCC[C@@H]3SCCOC[C@@H]23)NC1

47
C15H28N2OS
H -2.7442 -3.0793 4.5200
C -0.2854 -0.6139 -2.3992
H 2.5252 0.4590 -0.1424
H -3.1525 -0.6831 4.1771
C 3.4269 3.3187 -1.1926
C 2.3190 0.3391 -1.2069
N -0.4125 0.1894 -0.0634
C -1.3063 -2.4412 3.0503
H -4.5856 -1.5684 3.6851
H 3.9170 4.2905 -1.2463
C 1.9897 -1.1367 -1.4864
H 1.2663 1.5597 -2.6519
H 3.6680 2.8641 -0.2253
C -0.1909 0.5971 -1.4556
C 1.1717 1.2887 -1.5966
H -0.3744 -1.7833 1.3444
H -3.9303 0.2143 2.0273
C -3.4288 -0.7553 2.0486
H -3.1887 -3.4288 2.8492
C -2.7375 -2.6811 3.5046
H -1.5040 0.1179 2.3650
H -0.9339 -1.3587 -1.9376
H 0.9504 -2.2841 -2.9939
H 1.4554 2.3795 0.2559
N -1.3150 -1.8878 1.7035
C 3.9264 2.4559 -2.3419
H -0.9552 1.3311 -1.7544
H 0.1972 3.0388 -0.8059
C -1.9700 -0.5896 1.6511
H -0.7648 -0.3101 -3.3308
H -3.9123 -1.3993 1.3092
H 3.3829 2.7402 -3.2423
H -2.4068 0.9073 0.1678
O 2.0450 3.5989 -1.2847
H 1.4876 -1.5555 -0.6144
C -1.8219 -0.0200 0.2550
H 2.9132 -1.6978 -1.6388
C 1.0792 -1.2432 -2.6985
H 1.5578 -0.7346 -3.5386
H 4.9840 2.6587 -2.5146
S 3.8732 0.6625 -2.1048
H -2.2386 -0.7387 -0.4516
C -3.5402 -1.3859 3.4335
H -0.8135 -1.7657 3.7685
H -0.0683 0.9153 0.5545
C 1.1918 2.5910 -0.7899
H -0.7462 -3.3757 3.0387
SMILES: C1CC[C@H](CN[C@@H]2CCC[C@H]3SCCOC[C@H]23)NC1

47
C15H28N2OS
H 2.0178 1.8512 1.1824
H 3.1165 -0.2199 0.5355
H 0.0280 -0.1987 -4.0572
C 0.7295 0.1500 1.2666
C -2.0334 0.4650 -1.3531
N 0.8113 -0.0755 -0.1701
H 0.4495 0.8131 -2.6992
C -0.1222 -1.0616 -0.7084
H -4.3349 -0.0194 -3.2290
C -1.6583 0.3247 -2.8287
H 0.0888 -1.9911 -0.1706
C 4.3692 0.7871 1.8130
H 1.2147 -1.5361 -2.3139
H 1.7672 0.3085 3.7853
C 3.1639 1.9477 3.6707
C -0.1830 -0.0269 -3.0009
H -1.8964 -2.8638 -0.4819
H -5.6975 0.1071 -2.1253
O -3.1955 -2.1347 -1.8402
H -0.1668 0.7045 1.5765
H 3.2194 2.9234 3.1783
H 5.3068 1.6760 3.5355
H -1.5125 1.3458 -0.9624
H -2.2448 -0.4737 -3.2780
H -1.9022 1.2542 -3.3460
H -1.7179 -0.4059 0.5577
C 0.1647 -1.2711 -2.1904
C 1.9594 0.8983 1.7443
H 3.1407 2.1350 4.7449
C 4.3946 1.1286 3.2948
C -2.5123 -1.9705 -0.6079
H 4.4658 1.7191 1.2322
C -4.6506 -0.1918 -2.2015
H -3.2485 -1.9611 0.1996
H 1.0137 1.8641 3.4192
C 1.8880 1.2393 3.2245
N 3.1360 0.0790 1.5026
C -4.5279 -1.6604 -1.8401
H -4.9858 -1.8403 -0.8625
H -0.4398 -2.1065 -2.5536
H 0.7118 0.8082 -0.6536
H -5.0607 -2.2542 -2.5849
C -1.6133 -0.7257 -0.4821
H 4.4029 0.1976 3.8654
H 0.7056 -0.8250 1.7596
S -3.7741 0.9387 -1.1001
H 5.2124 0.1476 1.5531
SMILES: C1CC[C@H](CN[C@@H]2CCC[C@H]3SCCOC[C@@H]23)NC1